Distorted molecules: calculated positions (Å) and forces (eV/Å, ±0.009); atoms in the order of the SMILES, hydrogens last

C/C(=C/CCl)c1ccc(C#N)cc1

Energy above the relaxed shape: 5.101 eV

Positions:
C1 2.541 0.759 0.279
C2 1.472 0.329 -0.569
C3 1.448 0.259 -2.059
C4 0.298 0.085 -2.877
Cl5 0.245 -1.598 -3.423
C6 0.125 0.135 0.198
C7 -0.344 1.043 1.150
C8 -1.364 0.659 1.939
C9 -2.009 -0.425 1.910
C10 -3.243 -0.598 2.655
N11 -4.055 -0.934 3.378
C12 -1.634 -1.378 0.783
C13 -0.554 -1.099 0.128
H14 2.992 0.072 0.769
H15 3.360 0.719 -0.445
H16 2.581 1.634 0.846
H17 2.365 0.594 -2.407
H18 -0.869 0.090 -2.332
H19 0.127 0.757 -3.606
H20 0.058 1.893 1.228
H21 -1.671 1.542 2.459
H22 -2.109 -2.535 0.631
H23 -0.186 -1.890 -0.591

Forces:
C1 1.363 2.274 -4.924
C2 -5.635 -0.251 -3.908
C3 0.551 1.240 7.721
C4 -4.961 -2.623 3.562
Cl5 0.181 -0.779 -1.031
C6 1.699 0.074 -0.079
C7 0.105 -7.124 -3.514
C8 1.371 6.948 1.567
C9 -4.212 -7.157 -3.045
C10 2.985 -0.141 -1.370
N11 -2.214 -0.439 1.446
C12 -4.737 -3.072 4.575
C13 3.629 -0.643 -3.989
H14 1.687 -5.194 4.417
H15 0.597 1.466 -0.354
H16 -0.692 1.558 0.460
H17 1.530 0.250 -1.380
H18 3.621 0.463 -0.708
H19 0.180 1.920 -2.932
H20 2.985 6.545 0.747
H21 -0.757 -0.187 1.277
H22 0.993 3.684 0.731
H23 -0.270 1.188 0.732

C=CCOC/C=C\c1ccncc1

Energy above the relaxed shape: 8.760 eV

Positions:
C1 0.616 -2.321 0.207
C2 0.124 -2.160 1.445
C3 0.600 -0.936 2.248
O4 -0.631 -0.503 2.628
C5 -1.595 0.275 1.743
C6 -0.851 1.637 1.371
C7 -0.116 1.983 0.204
C8 -0.118 1.401 -0.933
C9 -1.107 0.637 -1.565
C10 -0.843 -0.223 -2.790
N11 0.259 -0.476 -3.255
C12 1.498 0.415 -2.608
C13 1.264 1.070 -1.623
H14 0.540 -3.134 -0.342
H15 1.236 -1.160 -0.216
H16 -0.348 -2.883 2.007
H17 1.066 -1.273 3.176
H18 1.100 -0.039 1.708
H19 -1.467 -0.349 0.768
H20 -2.674 0.482 2.023
H21 -0.734 2.272 2.056
H22 0.298 3.078 0.319
H23 -2.209 0.640 -1.040
H24 -1.721 -0.727 -3.078
H25 2.242 0.447 -3.078
H26 2.155 1.579 -1.329

Forces:
C1 1.626 7.321 1.975
C2 4.525 1.738 -1.864
C3 -1.104 -0.190 -2.355
O4 -5.552 3.414 3.384
C5 4.207 -0.192 -3.444
C6 -0.180 -5.310 -6.536
C7 -2.219 5.888 10.427
C8 1.926 -7.775 -10.237
C9 -1.601 0.892 1.453
C10 -2.856 2.257 4.673
N11 6.649 1.189 -1.322
C12 -13.254 -7.663 -2.489
C13 -3.107 6.902 8.313
H14 -0.450 -3.374 -2.936
H15 -1.789 -4.238 0.891
H16 -1.119 -1.414 0.987
H17 0.437 0.386 -0.224
H18 0.085 -2.027 0.487
H19 -1.206 1.000 1.413
H20 1.712 -0.957 0.588
H21 0.616 4.806 5.735
H22 -0.228 -2.298 -0.345
H23 2.720 0.060 -1.769
H24 -0.816 -0.785 -0.871
H25 10.769 -0.535 -6.985
H26 0.210 0.905 1.052

NC(=O)[C@@H]1COC(=O)[C@H]1[N+](=O)[O-]

Energy above the relaxed shape: 0.322 eV

Positions:
N1 -2.425 0.058 -0.482
C2 -1.589 -0.108 0.568
O3 -1.904 0.094 1.724
C4 -0.188 -0.542 0.179
C5 0.596 -1.181 1.319
O6 1.996 -0.885 0.917
C7 2.120 0.050 0.116
O8 3.153 0.413 -0.346
C9 0.721 0.624 -0.149
N10 0.622 1.146 -1.543
O11 0.075 0.440 -2.383
O12 1.102 2.242 -1.739
H13 -3.339 0.437 -0.309
H14 -2.094 -0.031 -1.426
H15 -0.212 -1.206 -0.684
H16 0.369 -0.699 2.267
H17 0.442 -2.251 1.396
H18 0.566 1.483 0.503

Forces:
N1 0.008 -0.004 0.046
C2 -0.042 0.017 -0.072
O3 0.023 -0.019 0.042
C4 -0.128 0.008 -0.008
C5 0.355 0.644 -0.615
O6 -1.022 -4.909 4.340
C7 -0.260 3.302 -2.801
O8 0.679 0.543 -0.548
C9 -0.144 0.385 -0.322
N10 -0.065 0.042 0.105
O11 -0.007 -0.036 -0.038
O12 0.004 -0.009 -0.014
H13 0.009 -0.010 -0.001
H14 0.016 0.011 -0.014
H15 -0.002 -0.013 -0.003
H16 0.207 0.029 -0.022
H17 0.385 0.006 -0.070
H18 -0.015 0.013 -0.006